**Reaction energies, calculated (isolated molecules, 298.15 K, ±0.6 kcal/mol)**

reaction	type	ΔH (kcal/mol)	ΔG (kcal/mol)	log10 K
CC(=O)OCSCN + chlorine, ClCl ⇌ NCSCOC(=O)CCl + hydrogen chloride, Cl	chlorination of a saturated carbon	-22.0	-21.3	15.6
CC(C)(C)CSCCN + methane, C ⇌ neopentane, CC(C)(C)C + CSCCN	exchange of groups with methane	2.7	1.5	-1.1
CC(C)(C)CSCCO + methane, C ⇌ ethane, CC + CC(C)CSCCO	exchange of groups with methane	5.3	3.6	-2.6
CC(C)(C)CSCCl + chlorine, ClCl ⇌ CC(C)(CCl)CSCCl + hydrogen chloride, Cl	chlorination of a saturated carbon	-28.8	-28.1	20.6
CC(C)(C)CSCS + chlorine, ClCl ⇌ CC(C)(CCl)CSCS + hydrogen chloride, Cl	chlorination of a saturated carbon	-28.5	-28.1	20.6
CC(C)CSCBr + methane, C ⇌ propane, CCC + CCSCBr	exchange of groups with methane	4.7	2.7	-2.0
CC(C)CSCC(=O)O + methylamine, CN ⇌ CNC(=O)CSCC(C)C + water, O	condensation of the acid with methylamine	-8.9	-8.2	6.0
CC(C)CSCCO + chlorine, ClCl ⇌ CC(C)CSC(Cl)CO + hydrogen chloride, Cl	chlorination of a saturated carbon	-29.6	-28.6	20.9
CC(C)CSCCl + water, O ⇌ CC(C)CSCO + hydrogen chloride, Cl	exchange of chlorine for hydroxyl	3.5	3.9	-2.8
CC(C)CSCF + chlorine, ClCl ⇌ CC(C)(Cl)CSCF + hydrogen chloride, Cl	chlorination of a saturated carbon	-32.4	-31.3	23.0
CC(C)CSCN + hydrogen peroxide, OO ⇌ CC(C)CS(=O)CN + water, O	oxidation of the sulfur atom with hydrogen peroxide	-52.1	-50.7	37.1
CC(C)CSCN(C)C + chlorine, ClCl ⇌ CC(C)C(Cl)SCN(C)C + hydrogen chloride, Cl	chlorination of a saturated carbon	-30.7	-30.0	22.0